## Calculated proton affinities (gas phase, 298.15 K, machine-learned potential, ±0.019 eV)

### CP(C)n1ccnn1

ion formed: atom; proton affinity (eV)
CP(C)n1cc[nH+]n1: N; 9.620
CP(C)n1ccn[nH+]1: N; 9.205
C[PH+](C)n1ccnn1: P; 9.093

### O=CCOC=CCF

[OH+]=CCOC=CCF: O; 8.477
O=CC[OH+]C=CCF: O; 8.214

### CSCOO

C[SH+]COO: S; 8.534

### BrC1OCCS1

BrC1OCC[SH+]1: S; 8.215
BrC1[OH+]CCS1: O; 7.812

### CC(N)(C#N)CCl

CC([NH3+])(C#N)CCl: N; 8.778
CC(N)(C#[NH+])CCl: N; 8.259

### SC1CCC(Cl)CC1

[SH2+]C1CCC(Cl)CC1: S; 8.356

### COc1ccnc(C)n1

COc1cc[nH+]c(C)n1: N; 9.798
COc1ccnc(C)[nH+]1: N; 9.498
C[OH+]c1ccnc(C)n1: O; 7.790

### OCC(O)(O)CF

OCC(O)([OH2+])CF: O; 8.223
OC(O)(C[OH2+])CF: O; 8.194

### COCSCCN

COCSCC[NH3+]: N; 9.915

### CN(C)CO[SiH3]

C[NH+](C)CO[SiH3]: N; 9.725